Geometry, computed (isolated molecules, Å, at the energy minimum):

23
C9H11F2N
H 1.167 -2.182 1.230
H -2.130 0.745 -0.030
H -0.086 0.801 -3.154
N 3.422 -0.356 0.031
H -0.866 -1.612 0.015
H 0.378 -1.373 -2.279
H -1.464 2.310 -1.755
C -0.005 -0.956 -0.145
C 1.238 -1.791 0.219
C -0.206 0.624 -2.093
C -0.673 1.763 -1.240
C -0.174 0.292 0.732
C -1.177 1.261 0.105
C 0.060 -0.586 -1.604
F -1.758 -0.761 2.138
F 0.320 -0.759 2.810
H 0.147 2.473 -1.096
H 1.315 -2.638 -0.464
H -1.354 2.099 0.780
H -0.802 0.875 2.729
C -0.613 -0.023 2.142
H 0.793 0.800 0.815
C 2.470 -1.007 0.113

Structure: N#CC[C@@H]1C=CCC[C@H]1C(F)F

23
C6H14ClFSi
H -1.714 -1.112 0.579
H -1.275 1.053 1.911
H -0.958 -2.914 -1.767
C -0.254 -0.436 -0.828
H 2.322 0.720 2.025
H -2.067 -3.377 -0.461
Cl -3.012 -1.789 -1.897
F 0.750 -1.032 -1.632
C -0.972 -1.547 -0.094
H 1.985 2.832 -0.272
H -0.331 2.537 1.851
H -1.496 2.185 0.577
H 1.266 -0.688 2.087
H 2.227 1.533 -1.443
H -0.949 0.044 -1.524
C 1.778 -0.001 1.412
H 0.785 2.543 -1.532
H 2.508 -0.572 0.839
H -0.251 -2.095 0.519
C -0.754 1.738 1.241
C -1.648 -2.543 -1.016
C 1.479 2.055 -0.847
Si 0.583 0.866 0.272

Structure: C[Si](C)(C)[C@@H](F)CCCl

37
C12H22N2S
N -0.924 0.909 -0.852
H 1.598 -1.472 3.751
H -1.203 -0.243 -4.017
H -2.445 -0.131 -1.915
H 0.410 1.790 -3.081
H 1.409 0.258 3.431
C 0.491 -0.988 1.945
C -0.647 -0.089 -3.090
H 1.610 1.359 -0.776
H 1.002 -1.596 -0.934
H 2.179 -1.710 1.003
H 2.902 0.175 -0.771
C 0.913 -0.712 3.374
C 0.608 0.751 -3.354
C -0.459 -0.225 -0.076
H -1.112 -1.098 -0.240
H -0.028 -1.959 1.922
C 1.014 -0.662 -0.360
C -1.587 0.426 3.609
H -2.277 -0.879 2.037
H 2.065 -0.764 -2.928
H -0.362 -1.086 -2.744
S -0.527 -0.762 4.471
H 0.045 1.043 1.556
H -1.548 1.465 -0.284
C -1.789 0.094 2.133
C 1.878 0.354 -1.105
H -2.531 0.410 4.152
H -1.999 1.469 -2.523
C -1.599 0.550 -2.091
H 2.708 0.860 -2.998
H -2.455 0.842 1.692
N 1.583 -0.894 0.989
C 1.864 0.271 -2.630
C -0.452 0.075 1.416
H 0.824 0.743 -4.424
H -1.158 1.425 3.712

Structure: C1CCN[C@@H]2[C@H]3CCSC[C@@H]3N[C@@H]2CC1

37
C12H22N2S
C -1.145 -3.854 0.127
H 1.776 0.416 -0.450
H 0.880 -3.156 -2.002
H -1.181 0.343 0.207
C 0.478 1.942 -1.221
H 0.765 -1.973 0.146
H -1.431 -1.194 -1.784
H -0.600 2.123 -1.196
H 1.611 3.812 1.513
N 0.560 -0.432 -1.941
H -1.912 -4.492 0.565
H -2.270 -2.035 0.390
H -1.349 1.083 2.624
C -0.301 1.283 2.388
C 0.739 0.497 -0.801
C -0.228 -1.550 -0.061
H 1.867 2.096 1.391
C 1.192 2.899 1.087
H 1.245 0.092 1.766
H 0.821 3.990 -0.729
C -0.392 -1.479 -1.565
H 0.776 2.049 -2.268
H -0.172 -4.260 0.410
C -1.270 -2.414 0.615
H -0.947 2.661 0.864
H -0.492 3.412 2.367
H 2.275 3.019 -0.757
H -1.130 -2.377 1.697
H 0.249 0.067 -2.763
C 1.230 3.020 -0.437
H 0.226 1.349 3.342
C -0.174 -0.076 0.320
S -1.355 -4.031 -1.664
N 0.237 0.121 1.695
C -0.203 2.630 1.662
H -0.244 -2.765 -3.310
C -0.132 -2.818 -2.227

Structure: C1CCN[C@@H]2[C@H]3CCSC[C@@H]3N[C@H]2CC1

37
C12H22N2S
H 0.104 1.331 -2.817
N -1.254 1.110 -0.180
H 1.772 1.041 -2.362
H 0.077 -2.191 1.757
H 0.972 0.310 1.836
H -2.623 2.413 0.616
H -0.594 -0.743 -1.689
C -1.476 1.717 2.288
C -1.591 2.114 0.813
H -0.476 -0.588 3.539
H -1.160 -1.523 0.716
H -1.908 0.339 -0.143
H -0.429 1.688 2.593
C 0.351 -0.266 -1.413
C 1.008 -0.312 -3.852
H 3.204 -0.579 -1.774
S 2.101 -1.751 -3.570
N 1.752 -1.004 0.427
C 1.360 -1.347 -0.950
H 0.043 -0.702 -4.175
H -0.969 2.991 0.623
H 2.535 -0.359 0.379
H 0.862 -2.318 -0.929
H -2.924 0.159 1.880
C -2.152 0.381 2.626
H 3.178 -2.326 -1.566
C 2.573 -1.466 -1.850
C 0.604 -0.283 0.999
H 0.764 1.482 -0.220
C -0.450 -1.268 1.512
H 1.428 0.275 -4.666
C 0.830 0.543 -2.607
C -1.209 -0.815 2.759
H -1.790 -1.664 3.125
H -1.934 2.520 2.870
C 0.104 0.608 -0.170
H -2.681 0.481 3.575

Structure: C1CCN[C@@H]2[C@H]3CCSC[C@H]3N[C@@H]2CC1